# Computed enthalpies of isomers (gas phase, 298.15 K)

## C4H8O3S2 (±0.018 eV)

isomer: enthalpy above the lowest of these (eV)
- CS(=O)(=O)CSCC=O: 1.171
- CS(=O)(=O)[C@@H](C=O)CS: 1.144
- C[S@@](=O)CSCC(=O)O: 0.688
- CSCOC(=O)OCS: 0.426
- O=C(O)CSSCCO: 0.000

## C9H13F3 (±0.01 eV)

- FC(F)(F)[C@@H]1CCC[C@@H]1C1CC1: 0.090
- FC(F)(F)[C@@H]1CCC[C@H]1C1CC1: 0.000

## C16H27NOS2 (±0.04 eV)

- C[C@@H]([C@@H]1C[C@@H]2C[C@@H]2SCO1)N1CCC[C@H]2CCCS[C@@H]21: 1.245
- C[C@@H]1CS[C@H]2CC[C@@]12O[C@@H]1CCC[C@H]2CSCC[C@H]2N1: 0.680
- C1CS[C@@H]2C[C@@H](OC[C@H]3CCC[C@H]4NCS[C@H]34)C[C@H]2C1: 0.000